Conformers (computed, gas phase, atoms numbered as in the SMILES, hydrogens last, machine-learned potential, ±0.4 kJ/mol)

**NC[C@H](CCl)C(=O)O**

conformer	shape	relative energy (kJ/mol)
1	H9-N1-C2-C3 76°; N1-C2-C3-C4 -170°; C2-C3-C4-Cl5 66°; C2-C3-C6-O7 138°; C3-C6-O8-H16 5°; hydrogen bond O8-H···N1 1.78 Å	0.00
2	H9-N1-C2-C3 -79°; N1-C2-C3-C4 56°; C2-C3-C4-Cl5 54°; C2-C3-C6-O7 -143°; C3-C6-O8-H16 -3°; hydrogen bond O8-H···N1 1.79 Å	2.65
3	H9-N1-C2-C3 82°; N1-C2-C3-C4 59°; C2-C3-C4-Cl5 66°; C2-C3-C6-O7 -6°; C3-C6-O8-H16 179°	5.37
4	H9-N1-C2-C3 -158°; N1-C2-C3-C4 -53°; C2-C3-C4-Cl5 -60°; C2-C3-C6-O7 -7°; C3-C6-O8-H16 180°	9.10
5	H9-N1-C2-C3 -62°; N1-C2-C3-C4 -170°; C2-C3-C4-Cl5 -66°; C2-C3-C6-O7 1°; C3-C6-O8-H16 -179°	10.51

**NC[C@H](CCl)C[C@H]1CO1**

conformer	shape	relative energy (kJ/mol)
1	H10-N1-C2-C3 -83°; N1-C2-C3-C4 179°; C2-C3-C4-Cl5 176°; C2-C3-C6-C7 58°; C3-C6-C7-C8 -148°	0.00
2	H10-N1-C2-C3 -75°; N1-C2-C3-C4 -61°; C2-C3-C4-Cl5 -67°; C2-C3-C6-C7 -70°; C3-C6-C7-C8 -137°	2.31
3	H10-N1-C2-C3 -82°; N1-C2-C3-C4 57°; C2-C3-C4-Cl5 56°; C2-C3-C6-C7 -62°; C3-C6-C7-C8 -135°	2.80
4	H10-N1-C2-C3 53°; N1-C2-C3-C4 55°; C2-C3-C4-Cl5 57°; C2-C3-C6-C7 -172°; C3-C6-C7-C8 -151°	4.98
5	H10-N1-C2-C3 165°; N1-C2-C3-C4 -60°; C2-C3-C4-Cl5 -67°; C2-C3-C6-C7 -68°; C3-C6-C7-C8 101°	5.40

**NC[C@H](CCl)C[C@@H]1CO1**

conformer	shape	relative energy (kJ/mol)
1	H10-N1-C2-C3 -78°; N1-C2-C3-C4 -60°; C2-C3-C4-Cl5 -66°; C2-C3-C6-C7 -175°; C3-C6-C7-C8 -100°	0.00
2	H10-N1-C2-C3 84°; N1-C2-C3-C4 -51°; C2-C3-C4-Cl5 -63°; C2-C3-C6-C7 180°; C3-C6-C7-C8 132°	0.19
3	H10-N1-C2-C3 149°; N1-C2-C3-C4 53°; C2-C3-C4-Cl5 56°; C2-C3-C6-C7 -70°; C3-C6-C7-C8 151°	0.75
4	H10-N1-C2-C3 -73°; N1-C2-C3-C4 -64°; C2-C3-C4-Cl5 169°; C2-C3-C6-C7 -69°; C3-C6-C7-C8 152°	1.01
5	H10-N1-C2-C3 71°; N1-C2-C3-C4 -171°; C2-C3-C4-Cl5 -67°; C2-C3-C6-C7 180°; C3-C6-C7-C8 131°	2.00

**NC[C@H](CCl)Cc1ccc(N)cc1**

conformer	shape	relative energy (kJ/mol)
1	H14-N1-C2-C3 166°; N1-C2-C3-C4 -61°; C2-C3-C4-Cl5 -65°; C2-C3-C6-C7 -176°; C3-C6-C7-C8 77°	0.00
2	H14-N1-C2-C3 -51°; N1-C2-C3-C4 -53°; C2-C3-C4-Cl5 -59°; C2-C3-C6-C7 -176°; C3-C6-C7-C8 -101°	1.54
3	H14-N1-C2-C3 160°; N1-C2-C3-C4 54°; C2-C3-C4-Cl5 56°; C2-C3-C6-C7 -63°; C3-C6-C7-C8 -75°	1.99
4	H14-N1-C2-C3 65°; N1-C2-C3-C4 -178°; C2-C3-C4-Cl5 172°; C2-C3-C6-C7 62°; C3-C6-C7-C8 -88°	2.36
5	H14-N1-C2-C3 74°; N1-C2-C3-C4 -168°; C2-C3-C4-Cl5 -62°; C2-C3-C6-C7 -174°; C3-C6-C7-C8 75°	3.07

**NC[C@H](CCl)Cc1ccco1**

conformer	shape	relative energy (kJ/mol)
1	H12-N1-C2-C3 82°; N1-C2-C3-C4 -51°; C2-C3-C4-Cl5 -59°; C2-C3-C6-C7 -176°; C3-C6-C7-C8 -112°	0.00
2	H12-N1-C2-C3 161°; N1-C2-C3-C4 179°; C2-C3-C4-Cl5 174°; C2-C3-C6-C7 60°; C3-C6-C7-C8 94°	1.55
3	H12-N1-C2-C3 87°; N1-C2-C3-C4 64°; C2-C3-C4-Cl5 67°; C2-C3-C6-C7 -54°; C3-C6-C7-C8 -88°	1.72
4	H12-N1-C2-C3 159°; N1-C2-C3-C4 53°; C2-C3-C4-Cl5 55°; C2-C3-C6-C7 179°; C3-C6-C7-C8 -117°	2.49
5	H12-N1-C2-C3 172°; N1-C2-C3-C4 -64°; C2-C3-C4-Cl5 173°; C2-C3-C6-C7 66°; C3-C6-C7-C8 96°	2.56